Computed bond lengths and angles (isolated molecules, atoms numbered as in the SMILES, hydrogens last)

CS(=O)(=O)[C@@]12S[C@@H](Br)C[C@@H]1CCC[C@H]2/C=N/O

bond: length (Å)
- C1-S2: 1.769
- S2=O3: 1.434
- S2=O4: 1.437
- S2-C5: 1.817
- C5-S6: 1.837
- S6-C7: 1.794
- C7-Br8: 1.979
- C7-C9: 1.517
- C9-C10: 1.525
- C10-C11: 1.529
- C11-C12: 1.522
- C12-C13: 1.522
- C13-C14: 1.533
- C14-C15: 1.498
- C15=N16: 1.274
- N16-O17: 1.400
- C10-C5: 1.547
- C14-C5: 1.557
- C1-H18: 1.085
- C1-H19: 1.089
- C1-H20: 1.085
- C7-H21: 1.083
- C9-H22: 1.089
- C9-H23: 1.092
- C10-H24: 1.092
- C11-H25: 1.092
- C11-H26: 1.090
- C12-H27: 1.094
- C12-H28: 1.090
- C13-H29: 1.091
- C13-H30: 1.090
- C14-H31: 1.093
- C15-H32: 1.085
- O17-H33: 0.959

angle: value (degrees)
- C1-S2-O3: 107.2
- C1-S2-O4: 107.9
- C1-S2-C5: 106.4
- O3-S2-O4: 119.4
- O3-S2-C5: 107.7
- O4-S2-C5: 107.6
- S2-C5-S6: 107.5
- S2-C5-C10: 111.0
- S2-C5-C14: 111.4
- S6-C5-C10: 106.1
- S6-C5-C14: 109.0
- C10-C5-C14: 111.7
- C5-S6-C7: 94.1
- S6-C7-Br8: 113.1

CS(=O)(=O)[C@@]12S[C@@H](Br)C[C@H]1CCC[C@@H]2/C=N/O

bond: length (Å)
- C1-S2: 1.770
- S2=O3: 1.434
- S2=O4: 1.437
- S2-C5: 1.841
- C5-S6: 1.820
- S6-C7: 1.820
- C7-Br8: 1.949
- C7-C9: 1.529
- C9-C10: 1.522
- C10-C11: 1.521
- C11-C12: 1.529
- C12-C13: 1.529
- C13-C14: 1.549
- C14-C15: 1.498
- C15=N16: 1.273
- N16-O17: 1.401
- C10-C5: 1.541
- C14-C5: 1.551
- C1-H18: 1.088
- C1-H19: 1.086
- C1-H20: 1.083
- C7-H21: 1.084
- C9-H22: 1.090
- C9-H23: 1.085
- C10-H24: 1.097
- C11-H25: 1.091
- C11-H26: 1.091
- C12-H27: 1.090
- C12-H28: 1.094
- C13-H29: 1.086
- C13-H30: 1.091
- C14-H31: 1.091
- C15-H32: 1.087
- O17-H33: 0.960

angle: value (degrees)
- C1-S2-O3: 107.6
- C1-S2-O4: 107.1
- C1-S2-C5: 104.5
- O3-S2-O4: 118.7
- O3-S2-C5: 108.8
- O4-S2-C5: 109.1
- S2-C5-S6: 107.3
- S2-C5-C10: 113.1
- S2-C5-C14: 109.2
- S6-C5-C10: 102.8
- S6-C5-C14: 114.1
- C10-C5-C14: 110.2
- C5-S6-C7: 94.5
- S6-C7-Br8: 112.3

O=C[C@@H]1C=C1Oc1ccccc1

bond: length (Å)
- O1=C2: 1.207
- C2-C3: 1.484
- C3-C4: 1.545
- C4=C5: 1.286
- C5-O6: 1.330
- O6-C7: 1.392
- C7:C8: 1.386
- C8:C9: 1.389
- C9:C10: 1.391
- C10:C11: 1.390
- C11:C12: 1.391
- C5-C3: 1.490
- C12:C7: 1.386
- C2-H13: 1.110
- C3-H14: 1.087
- C4-H15: 1.071
- C8-H16: 1.080
- C9-H17: 1.080
- C10-H18: 1.080
- C11-H19: 1.080
- C12-H20: 1.080

angle: value (degrees)
- O1-C2-C3: 124.7
- C2-C3-C4: 117.5
- C2-C3-C5: 119.4
- C4-C3-C5: 50.1
- C3-C4-C5: 62.7
- C4-C5-O6: 148.2
- C4-C5-C3: 67.2
- O6-C5-C3: 143.7
- C5-O6-C7: 116.9
- O6-C7-C8: 116.6
- O6-C7-C12: 121.6
- C8-C7-C12: 121.7
- C7-C8-C9: 118.9
- C8-C9-C10: 120.3

O=C[C@H]1CC[C@@H](O)CC1

bond: length (Å)
- O1=C2: 1.207
- C2-C3: 1.504
- C3-C4: 1.520
- C4-C5: 1.525
- C5-C6: 1.525
- C6-O7: 1.426
- C6-C8: 1.520
- C8-C9: 1.525
- C9-C3: 1.532
- C2-H10: 1.107
- C3-H11: 1.100
- C4-H12: 1.091
- C4-H13: 1.089
- C5-H14: 1.093
- C5-H15: 1.094
- C6-H16: 1.095
- O7-H17: 0.959
- C8-H18: 1.093
- C8-H19: 1.090
- C9-H20: 1.092
- C9-H21: 1.092

angle: value (degrees)
- O1-C2-C3: 124.9
- C2-C3-C4: 112.8
- C2-C3-C9: 109.7
- C4-C3-C9: 111.0
- C3-C4-C5: 110.5
- C4-C5-C6: 112.2
- C5-C6-O7: 111.5
- C5-C6-C8: 111.3
- O7-C6-C8: 106.3
- C6-C8-C9: 111.6
- C8-C9-C3: 110.5